Conformers (computed, gas phase, atoms numbered as in the SMILES, hydrogens last, ±0.4 kJ/mol)

**COCNN(C(=O)O)c1nc(C(=O)O)cc(OC(F)(F)F)c1C#N**

conformer,shape,relative energy (kJ/mol)
1,C1-O2-C3-N4 69°; O2-C3-N4-N5 72°; C3-N4-N5-C6 89°; N4-N5-C6-O7 -6°; N5-C6-O8-H31 177°; hydrogen bond O14-H···N10 2.00 Å,0.00
2,C1-O2-C3-N4 171°; O2-C3-N4-N5 -71°; C3-N4-N5-C6 90°; N4-N5-C6-O7 153°; N5-C6-O8-H31 -17°; hydrogen bond O8-H···O2 1.70 Å; hydrogen bond O14-H···N10 2.01 Å,5.94
3,C1-O2-C3-N4 -173°; O2-C3-N4-N5 59°; C3-N4-N5-C6 118°; N4-N5-C6-O7 164°; N5-C6-O8-H31 -178°,11.09
4,C1-O2-C3-N4 -66°; O2-C3-N4-N5 -74°; C3-N4-N5-C6 128°; N4-N5-C6-O7 162°; N5-C6-O8-H31 -179°,13.38
5,C1-O2-C3-N4 -71°; O2-C3-N4-N5 174°; C3-N4-N5-C6 -126°; N4-N5-C6-O7 -160°; N5-C6-O8-H31 178°,17.89

**O=C(Nc1cc[nH]c1)c1c[nH]nn1**

conformer,shape,relative energy (kJ/mol)
1,O1-C2-N3-C4 0°; C2-N3-C4-C5 -180°; O1-C2-C9-C10 0°,0.00
2,O1-C2-N3-C4 0°; C2-N3-C4-C5 0°; O1-C2-C9-C10 0°,7.31

**COC([SiH3])(CCC(C)=O)OC**

conformer,shape,relative energy (kJ/mol)
1,C1-O2-C3-Si4 177°; O2-C3-C5-C6 178°; C3-C5-C6-C7 -87°; C5-C6-C7-C8 168°; O2-C3-O10-C11 -62°,0.00
2,C1-O2-C3-Si4 176°; O2-C3-C5-C6 -175°; C3-C5-C6-C7 82°; C5-C6-C7-C8 -136°; O2-C3-O10-C11 -61°,0.15
3,C1-O2-C3-Si4 -168°; O2-C3-C5-C6 56°; C3-C5-C6-C7 -71°; C5-C6-C7-C8 127°; O2-C3-O10-C11 -63°,0.39
4,C1-O2-C3-Si4 180°; O2-C3-C5-C6 -51°; C3-C5-C6-C7 172°; C5-C6-C7-C8 -179°; O2-C3-O10-C11 62°,0.77
5,C1-O2-C3-Si4 -61°; O2-C3-C5-C6 -62°; C3-C5-C6-C7 -77°; C5-C6-C7-C8 138°; O2-C3-O10-C11 -165°,1.70

**S/C=C/C=C/C=C\c1ccc(Cl)cc1**

conformer,shape,relative energy (kJ/mol)
1,H15-S1-C2-C3 0°; C2-C3-C4-C5 180°; C4-C5-C6-C7 -177°; C6-C7-C8-C9 40°,0.00
2,H15-S1-C2-C3 -173°; C2-C3-C4-C5 180°; C4-C5-C6-C7 176°; C6-C7-C8-C9 -40°,1.28
3,H15-S1-C2-C3 -1°; C2-C3-C4-C5 179°; C4-C5-C6-C7 35°; C6-C7-C8-C9 43°,16.12
4,H15-S1-C2-C3 168°; C2-C3-C4-C5 178°; C4-C5-C6-C7 34°; C6-C7-C8-C9 45°,17.05
5,H15-S1-C2-C3 -161°; C2-C3-C4-C5 -179°; C4-C5-C6-C7 -36°; C6-C7-C8-C9 -40°,17.07

**S/C=C/C=C\C=C/c1ccc(Cl)cc1**

conformer,shape,relative energy (kJ/mol)
1,H15-S1-C2-C3 1°; C2-C3-C4-C5 179°; C4-C5-C6-C7 173°; C6-C7-C8-C9 143°,0.00
2,H15-S1-C2-C3 167°; C2-C3-C4-C5 179°; C4-C5-C6-C7 173°; C6-C7-C8-C9 144°,1.10
3,H15-S1-C2-C3 -6°; C2-C3-C4-C5 -171°; C4-C5-C6-C7 46°; C6-C7-C8-C9 -147°,8.85

**S/C=C/C=C\C=C\c1ccc(Cl)cc1**

conformer,shape,relative energy (kJ/mol)
1,H15-S1-C2-C3 0°; C2-C3-C4-C5 180°; C4-C5-C6-C7 -179°; C6-C7-C8-C9 3°,0.00
2,H15-S1-C2-C3 180°; C2-C3-C4-C5 180°; C4-C5-C6-C7 180°; C6-C7-C8-C9 177°,0.94
3,H15-S1-C2-C3 0°; C2-C3-C4-C5 -176°; C4-C5-C6-C7 39°; C6-C7-C8-C9 15°,13.33
4,H15-S1-C2-C3 -174°; C2-C3-C4-C5 176°; C4-C5-C6-C7 -39°; C6-C7-C8-C9 -17°,14.85